# Calculated isomers of C5H7BrF3NO (gas phase, 298.15 K, ±2 kJ/mol)

| isomer | relative enthalpy (kJ/mol) |
| --- | --- |
| NC(=O)CC[C@H](Br)C(F)(F)F | 0 |
| CN(CBr)C(=O)CC(F)(F)F | 51 |
| CN(CC(F)(F)F)C(=O)CBr | 63 |
| FC(F)(F)N1CCO[C@H](Br)C1 | 117 |
| CO/C(CBr)=N/CC(F)(F)F | 129 |
| FC(F)(F)[C@H]1CN(Br)CCO1 | 204 |